Proton affinities, computed (isolated molecules, 298.15 K, from a machine-learned potential, ±0.5 kcal/mol)

CCC1CCC(=O)C(OC)C1

ion formed,atom,proton affinity (kcal/mol)
CCC1CCC(=[OH+])C(OC)C1,O,209.5
CCC1CCC(=O)C([OH+]C)C1,O,205.7

CCC1CCC(=O)C(SC)C1

ion formed,atom,proton affinity (kcal/mol)
CCC1CCC(=[OH+])C(SC)C1,O,208.1
CCC1CCC(=O)C([SH+]C)C1,S,206.2

CCC1CCC(=O)C([N+](=O)[O-])C1

ion formed,atom,proton affinity (kcal/mol)
CCC1CCC(=[OH+])C([N+](=O)[O-])C1,O,198.4